## Calculated isomers (isolated molecules, 298.15 K)

### C12H21NOS (±0.011 eV)

| isomer | enthalpy above the lowest of these (eV) |
| --- | --- |
| C[C@]12C[C@H]3CC[C@H]3C[C@@H]1[C@H](NO)CCS2 | 0.000 |
| C[C@]12C[C@@H]3CC[C@H]3C[C@H]1[C@@H](NO)CCS2 | 0.206 |
| C[C@]12C[C@H]3CC[C@@H]3C[C@@H]1[C@@H](NO)CCS2 | 0.237 |
| C[C@]12C[C@@H]3CC[C@H]3C[C@@H]1[C@@H](NO)CCS2 | 0.388 |

### C10H13NO2S (±0.01 eV)

| isomer | enthalpy above the lowest of these (eV) |
| --- | --- |
| C/N=C(\COc1ccccc1)[S@](C)=O | 0.000 |
| C/N=C(/COc1ccccc1)[S@](C)=O | 0.060 |

### C8H11N5O3 (±0.03 eV)

| isomer | enthalpy above the lowest of these (eV) |
| --- | --- |
| O=C(c1nnn[nH]1)[C@H]1CCCC[C@@H]1[N+](=O)[O-] | 0.000 |
| O=[N+]([O-])[C@H]1CNN([C@H](O)c2ccncn2)C1 | 0.272 |

### C9H11N3O (±0.01 eV)

| isomer | enthalpy above the lowest of these (eV) |
| --- | --- |
| O/N=C/c1ncnc2c1CCCC2 | 0.000 |
| O/N=C\c1ncnc2c1CCCC2 | 0.024 |

### C9H16N2O2S (±0.01 eV)

| isomer | enthalpy above the lowest of these (eV) |
| --- | --- |
| NC(=O)[C@H]1SCCCCC[C@H]1/C=N/O | 0.000 |
| NC(=O)[C@H]1SCCCCC[C@@H]1/C=N/O | 0.001 |
| NC(=O)[C@H]1SCCCCC[C@@H]1/C=N\O | 0.062 |
| NC(=O)[C@H]1SCCCCC[C@H]1/C=N\O | 0.073 |

### C5H8O5S (±0.02 eV)

| isomer | enthalpy above the lowest of these (eV) |
| --- | --- |
| C[S@](=O)CC(=O)OCC(=O)O | 0.000 |
| C[S@](=O)COC(=O)CC(=O)O | 0.087 |
| CC(=O)OOC(=O)C[S@](C)=O | 2.654 |

### C6H9NO2 (±0.008 eV)

| isomer | enthalpy above the lowest of these (eV) |
| --- | --- |
| C=CC/C=C(\C)[N+](=O)[O-] | 0.000 |
| C=CC/C=C(/C)[N+](=O)[O-] | 0.059 |

### C9H9NO2 (±0.01 eV)

| isomer | enthalpy above the lowest of these (eV) |
| --- | --- |
| CC(=O)/N=C/Oc1ccccc1 | 0.000 |
| CC(=O)/N=C\Oc1ccccc1 | 0.093 |